# Calculated conformers (isolated molecules, atoms numbered as in the SMILES, hydrogens last, ±0.004 eV)

## CCC/N=C/C(=O)OC

conformer: shape | relative energy (eV)
- 1: C1-C2-C3-N4 -65°; C2-C3-N4-C5 122°; N4-C5-C6-O7 -179°; C5-C6-O8-C9 180° | 0.000
- 2: C1-C2-C3-N4 177°; C2-C3-N4-C5 120°; N4-C5-C6-O7 179°; C5-C6-O8-C9 180° | 0.012
- 3: C1-C2-C3-N4 63°; C2-C3-N4-C5 123°; N4-C5-C6-O7 -180°; C5-C6-O8-C9 -180° | 0.017

## CCC/N=C\C(=O)OC

- 1: C1-C2-C3-N4 -176°; C2-C3-N4-C5 -94°; N4-C5-C6-O7 18°; C5-C6-O8-C9 -180° | 0.000
- 2: C1-C2-C3-N4 -65°; C2-C3-N4-C5 175°; N4-C5-C6-O7 3°; C5-C6-O8-C9 -180° | 0.002
- 3: C1-C2-C3-N4 -65°; C2-C3-N4-C5 171°; N4-C5-C6-O7 8°; C5-C6-O8-C9 -180° | 0.002
- 4: C1-C2-C3-N4 64°; C2-C3-N4-C5 -166°; N4-C5-C6-O7 -14°; C5-C6-O8-C9 180° | 0.004
- 5: C1-C2-C3-N4 60°; C2-C3-N4-C5 94°; N4-C5-C6-O7 -19°; C5-C6-O8-C9 -180° | 0.027